## Conformers, calculated (gas phase, atoms numbered as in the SMILES, hydrogens last, from a machine-learned potential, ±0.1 kcal/mol)

### OCC[C@@H]1C[C@@H]1C1CCC1

conformer	shape	energy above the lowest (kcal/mol)
1	H11-O1-C2-C3 49°; O1-C2-C3-C4 -64°; C2-C3-C4-C5 166°; C5-C6-C7-C8 85°	0.00
2	H11-O1-C2-C3 -50°; O1-C2-C3-C4 64°; C2-C3-C4-C5 -89°; C5-C6-C7-C8 101°	0.08
3	H11-O1-C2-C3 -175°; O1-C2-C3-C4 65°; C2-C3-C4-C5 159°; C5-C6-C7-C8 -163°	0.69
4	H11-O1-C2-C3 68°; O1-C2-C3-C4 -61°; C2-C3-C4-C5 -76°; C5-C6-C7-C8 98°	0.76
5	H11-O1-C2-C3 179°; O1-C2-C3-C4 -180°; C2-C3-C4-C5 -87°; C5-C6-C7-C8 100°	0.92

### FC(F)(F)O[SiH2]C[C@@H]1CO1

conformer	shape	energy above the lowest (kcal/mol)
1	F1-C2-O5-Si6 -70°; C2-O5-Si6-C7 -80°; O5-Si6-C7-C8 -172°; Si6-C7-C8-C9 61°	0.00
2	F1-C2-O5-Si6 168°; C2-O5-Si6-C7 -104°; O5-Si6-C7-C8 66°; Si6-C7-C8-C9 -91°	0.76
3	F1-C2-O5-Si6 112°; C2-O5-Si6-C7 -73°; O5-Si6-C7-C8 65°; Si6-C7-C8-C9 -97°	0.77
4	F1-C2-O5-Si6 -61°; C2-O5-Si6-C7 -65°; O5-Si6-C7-C8 -54°; Si6-C7-C8-C9 -87°	0.94
5	F1-C2-O5-Si6 -171°; C2-O5-Si6-C7 104°; O5-Si6-C7-C8 -61°; Si6-C7-C8-C9 -84°	1.09

### O=C(O)[C@@H]1Cc2n[nH]nc2CN1C(=O)O

conformer	shape	energy above the lowest (kcal/mol)
1	O1-C2-O3-H16 1°; O1-C2-C4-C5 128°; C11-N12-C13-O14 -169°; N12-C13-O15-H23 179°	0.00
2	O1-C2-O3-H16 0°; O1-C2-C4-C5 129°; C11-N12-C13-O14 10°; N12-C13-O15-H23 -179°	0.82
3	O1-C2-O3-H16 -178°; O1-C2-C4-C5 12°; C11-N12-C13-O14 -156°; N12-C13-O15-H23 -179°; hydrogen bond O3-H···O14 1.91 Å	2.08
4	O1-C2-O3-H16 5°; O1-C2-C4-C5 -15°; C11-N12-C13-O14 -158°; N12-C13-O15-H23 178°	2.62
5	O1-C2-O3-H16 -3°; O1-C2-C4-C5 173°; C11-N12-C13-O14 -156°; N12-C13-O15-H23 178°	3.66

### NC(=O)[C@@H]1CC[C@@]1(N)[C@@H](N)O

conformer	shape	energy above the lowest (kcal/mol)
1	H12-N1-C2-O3 1°; N1-C2-C4-C5 172°; C6-C7-N8-H19 -28°; C6-C7-C9-N10 170°; C7-C9-N10-H22 72°; hydrogen bond N1-H···N10 2.16 Å; hydrogen bond O11-H···N8 2.27 Å	0.00
2	H12-N1-C2-O3 -171°; N1-C2-C4-C5 -23°; C6-C7-N8-H19 180°; C6-C7-C9-N10 52°; C7-C9-N10-H22 -169°; hydrogen bond O11-H···O3 1.93 Å	1.64
3	H12-N1-C2-O3 -172°; N1-C2-C4-C5 -23°; C6-C7-N8-H19 68°; C6-C7-C9-N10 50°; C7-C9-N10-H22 161°; hydrogen bond O11-H···O3 1.88 Å	2.70
4	H12-N1-C2-O3 -173°; N1-C2-C4-C5 159°; C6-C7-N8-H19 -158°; C6-C7-C9-N10 175°; C7-C9-N10-H22 70°; hydrogen bond N1-H···N10 2.17 Å	3.28
5	H12-N1-C2-O3 -7°; N1-C2-C4-C5 -33°; C6-C7-N8-H19 -162°; C6-C7-C9-N10 -67°; C7-C9-N10-H22 -169°	4.31

### NC(=O)[C@@H]1CC[C@@]1(N)[C@H](N)O

conformer	shape	energy above the lowest (kcal/mol)
1	H12-N1-C2-O3 -170°; N1-C2-C4-C5 -20°; C6-C7-N8-H19 63°; C6-C7-C9-N10 -67°; C7-C9-N10-H22 -74°; hydrogen bond O11-H···O3 1.91 Å	0.00
2	H12-N1-C2-O3 12°; N1-C2-C4-C5 -170°; C6-C7-N8-H19 63°; C6-C7-C9-N10 -69°; C7-C9-N10-H22 -173°; hydrogen bond O11-H···N8 2.16 Å	0.93
3	H12-N1-C2-O3 5°; N1-C2-C4-C5 -15°; C6-C7-N8-H19 -45°; C6-C7-C9-N10 -64°; C7-C9-N10-H22 -58°; hydrogen bond O11-H···O3 1.97 Å	1.25
4	H12-N1-C2-O3 -9°; N1-C2-C4-C5 -150°; C6-C7-N8-H19 -167°; C6-C7-C9-N10 50°; C7-C9-N10-H22 -71°; hydrogen bond O11-H···N8 2.13 Å	1.45
5	H12-N1-C2-O3 12°; N1-C2-C4-C5 -168°; C6-C7-N8-H19 55°; C6-C7-C9-N10 166°; C7-C9-N10-H22 169°	1.84

### NC(=O)[C@@H]1CC[C@]1(N)[C@@H](N)O

conformer	shape	energy above the lowest (kcal/mol)
1	H12-N1-C2-O3 177°; N1-C2-C4-C5 -132°; C6-C7-N8-H19 -43°; C6-C7-C9-N10 -176°; C7-C9-N10-H22 -164°; hydrogen bond O11-H···O3 1.87 Å	0.00
2	H12-N1-C2-O3 -176°; N1-C2-C4-C5 -38°; C6-C7-N8-H19 59°; C6-C7-C9-N10 59°; C7-C9-N10-H22 57°; hydrogen bond O11-H···O3 1.82 Å	0.21
3	H12-N1-C2-O3 4°; N1-C2-C4-C5 -7°; C6-C7-N8-H19 -63°; C6-C7-C9-N10 68°; C7-C9-N10-H22 -172°; hydrogen bond O11-H···O3 1.90 Å	1.26
4	H12-N1-C2-O3 -9°; N1-C2-C4-C5 33°; C6-C7-N8-H19 43°; C6-C7-C9-N10 -45°; C7-C9-N10-H22 68°; hydrogen bond N1-H···N10 2.09 Å; hydrogen bond O11-H···N8 2.05 Å	1.39
5	H12-N1-C2-O3 5°; N1-C2-C4-C5 132°; C6-C7-N8-H19 77°; C6-C7-C9-N10 55°; C7-C9-N10-H22 65°; hydrogen bond N1-H···O11 1.85 Å; hydrogen bond O11-H···N8 2.03 Å	3.21